# Conformers, computed (isolated molecules, atoms numbered as in the SMILES, hydrogens last, ±0.1 kcal/mol)

## C=CO[C@H](S)/C=C/OC(C)=O

conformer,shape,relative energy (kcal/mol)
1,C1-C2-O3-C4 -2°; C2-O3-C4-S5 -79°; O3-C4-S5-H16 55°; O3-C4-C6-C7 -124°; C6-C7-O8-C9 180°,0.00
2,C1-C2-O3-C4 -3°; C2-O3-C4-S5 -80°; O3-C4-S5-H16 72°; O3-C4-C6-C7 6°; C6-C7-O8-C9 -178°,0.05
3,C1-C2-O3-C4 2°; C2-O3-C4-S5 -75°; O3-C4-S5-H16 -79°; O3-C4-C6-C7 -123°; C6-C7-O8-C9 -178°,0.31
4,C1-C2-O3-C4 177°; C2-O3-C4-S5 -68°; O3-C4-S5-H16 -70°; O3-C4-C6-C7 3°; C6-C7-O8-C9 -179°,0.35
5,C1-C2-O3-C4 -9°; C2-O3-C4-S5 -152°; O3-C4-S5-H16 -76°; O3-C4-C6-C7 6°; C6-C7-O8-C9 179°,0.84

## C=CO[C@H](S)/C=C\OC(C)=O

conformer,shape,relative energy (kcal/mol)
1,C1-C2-O3-C4 -1°; C2-O3-C4-S5 -80°; O3-C4-S5-H16 60°; O3-C4-C6-C7 -141°; C6-C7-O8-C9 -180°,0.00
2,C1-C2-O3-C4 2°; C2-O3-C4-S5 -75°; O3-C4-S5-H16 -82°; O3-C4-C6-C7 -140°; C6-C7-O8-C9 -179°,0.05
3,C1-C2-O3-C4 -2°; C2-O3-C4-S5 -163°; O3-C4-S5-H16 61°; O3-C4-C6-C7 -132°; C6-C7-O8-C9 180°,0.50
4,C1-C2-O3-C4 -174°; C2-O3-C4-S5 -68°; O3-C4-S5-H16 -68°; O3-C4-C6-C7 -141°; C6-C7-O8-C9 -180°,0.92

## C=CO[C@H](S)/C=C\P(C)C

conformer,shape,relative energy (kcal/mol)
1,C1-C2-O3-C4 1°; C2-O3-C4-S5 -75°; O3-C4-S5-H15 -82°; O3-C4-C6-C7 -145°; C6-C7-P8-C9 -104°,0.00
2,C1-C2-O3-C4 1°; C2-O3-C4-S5 -158°; O3-C4-S5-H15 -75°; O3-C4-C6-C7 -140°; C6-C7-P8-C9 159°,0.61
3,C1-C2-O3-C4 -176°; C2-O3-C4-S5 -68°; O3-C4-S5-H15 -69°; O3-C4-C6-C7 -144°; C6-C7-P8-C9 -106°,0.87
4,C1-C2-O3-C4 157°; C2-O3-C4-S5 -78°; O3-C4-S5-H15 63°; O3-C4-C6-C7 -148°; C6-C7-P8-C9 154°,1.32
5,C1-C2-O3-C4 1°; C2-O3-C4-S5 -77°; O3-C4-S5-H15 -75°; O3-C4-C6-C7 -114°; C6-C7-P8-C9 -172°,1.38

## C=CO[C@H](S)/C=C\[SiH3]

conformer,shape,relative energy (kcal/mol)
1,C1-C2-O3-C4 -168°; C2-O3-C4-S5 -66°; O3-C4-S5-H13 -70°; O3-C4-C6-C7 8°,0.00
2,C1-C2-O3-C4 -2°; C2-O3-C4-S5 -80°; O3-C4-S5-H13 74°; O3-C4-C6-C7 5°,0.08
3,C1-C2-O3-C4 -2°; C2-O3-C4-S5 -80°; O3-C4-S5-H13 61°; O3-C4-C6-C7 -159°,0.53
4,C1-C2-O3-C4 -1°; C2-O3-C4-S5 -80°; O3-C4-S5-H13 60°; O3-C4-C6-C7 -155°,0.58
5,C1-C2-O3-C4 -8°; C2-O3-C4-S5 -159°; O3-C4-S5-H13 73°; O3-C4-C6-C7 26°,0.97

## C=CO[C@H](S)/C=C/c1ccc(C(F)(F)F)cc1

conformer,shape,relative energy (kcal/mol)
1,C1-C2-O3-C4 2°; C2-O3-C4-S5 -75°; O3-C4-S5-H22 -78°; O3-C4-C6-C7 5°; C6-C7-C8-C9 -17°,0.00
2,C1-C2-O3-C4 180°; C2-O3-C4-S5 -66°; O3-C4-S5-H22 -70°; O3-C4-C6-C7 4°; C6-C7-C8-C9 -21°,0.79
3,C1-C2-O3-C4 -9°; C2-O3-C4-S5 -154°; O3-C4-S5-H22 -75°; O3-C4-C6-C7 8°; C6-C7-C8-C9 -15°,0.92
4,C1-C2-O3-C4 -1°; C2-O3-C4-S5 -80°; O3-C4-S5-H22 54°; O3-C4-C6-C7 -132°; C6-C7-C8-C9 -165°,1.03
5,C1-C2-O3-C4 1°; C2-O3-C4-S5 -75°; O3-C4-S5-H22 -79°; O3-C4-C6-C7 -130°; C6-C7-C8-C9 -15°,1.12

## C=CO[C@H](S)/C=C\c1ccc(C(F)(F)F)cc1

conformer,shape,relative energy (kcal/mol)
1,C1-C2-O3-C4 -2°; C2-O3-C4-S5 -80°; O3-C4-S5-H22 59°; O3-C4-C6-C7 -136°; C6-C7-C8-C9 -40°,0.00
2,C1-C2-O3-C4 1°; C2-O3-C4-S5 -74°; O3-C4-S5-H22 -91°; O3-C4-C6-C7 -136°; C6-C7-C8-C9 142°,0.08
3,C1-C2-O3-C4 -3°; C2-O3-C4-S5 -161°; O3-C4-S5-H22 61°; O3-C4-C6-C7 -135°; C6-C7-C8-C9 -41°,0.46
4,C1-C2-O3-C4 -1°; C2-O3-C4-S5 -157°; O3-C4-S5-H22 -79°; O3-C4-C6-C7 -133°; C6-C7-C8-C9 -42°,0.58
5,C1-C2-O3-C4 -176°; C2-O3-C4-S5 -68°; O3-C4-S5-H22 -71°; O3-C4-C6-C7 -134°; C6-C7-C8-C9 -41°,1.24